## Bond dissociation enthalpy by substituent, computed (gas phase, 298.15 K, ±0.02 eV)

substituent: molecule, product, bond dissociation enthalpy (eV)
ethyl: CCCC(=N)OCOC(F)(F)F, CCCC(=[N])OCOC(F)(F)F + [H], 4.260
4-pyridyl: N=C(Cc1ccncc1)OCOC(F)(F)F, [N]=C(Cc1ccncc1)OCOC(F)(F)F + [H], 4.335
2-oxopropyl: CC(=O)CCC(=N)OCOC(F)(F)F, CC(=O)CCC(=[N])OCOC(F)(F)F + [H], 4.335
difluoromethyl: N=C(CC(F)F)OCOC(F)(F)F, [N]=C(CC(F)F)OCOC(F)(F)F + [H], 4.343
carbamoyl: N=C(CC(N)=O)OCOC(F)(F)F, [N]=C(CC(N)=O)OCOC(F)(F)F + [H], 4.361

4-aminophenyl: Nc1ccc(CS(N)(=O)=O)cc1, Nc1ccc([CH]S(N)(=O)=O)cc1 + [H], 3.918
methylthio: CSCS(N)(=O)=O, CS[CH]S(N)(=O)=O + [H], 4.052
cyclobutyl: NS(=O)(=O)CC1CCC1, NS(=O)(=O)[CH]C1CCC1 + [H], 4.338
hydroxymethyl: NS(=O)(=O)CCO, NS(=O)(=O)[CH]CO + [H], 4.439
methylsulfonyl: CS(=O)(=O)CS(N)(=O)=O, CS(=O)(=O)[CH]S(N)(=O)=O + [H], 4.467